Reaction enthalpies from bond strengths, computed (gas phase, 298.15 K, bond dissociation enthalpies in kJ/mol, ±2 kJ/mol)

CC(=O)c1ccc(Br)o1 + ClCl → Clc1ccc(Br)o1 + CC(=O)Cl; broken C-C in CC(=O)c1ccc(Br)o1 448.8, Cl-Cl in ClCl 242.0; formed C-Cl in Clc1ccc(Br)o1 422.9, C-Cl in CC(=O)Cl 352.4; ΔH 690.8 - 775.3 = -84.5 kJ/mol

N#CCSCC(F)(F)F + F → FCC(F)(F)F + N#CCS; broken C-S in N#CCSCC(F)(F)F 320.0, F-H in F 570.3; formed C-F in FCC(F)(F)F 461.7, S-H in N#CCS 368.3; ΔH 890.3 - 830.0 = 60.3 kJ/mol

O=P(O)(O)OC=Cc1ccco1 + Br → O=P(O)(O)OC=CBr + c1ccoc1; broken C-C in O=P(O)(O)OC=Cc1ccco1 542.0, Br-H in Br 364.7; formed C-Br in O=P(O)(O)OC=CBr 341.7, C-H in c1ccoc1 501.7; ΔH 906.7 - 843.4 = 63.3 kJ/mol

CC(CCC1CC1)C(=O)N=[N+]=[N-] + [H][H] → CCC(C)C(=O)N=[N+]=[N-] + C1CC1; broken C-C in CC(CCC1CC1)C(=O)N=[N+]=[N-] 413.2, H-H in [H][H] 435.4; formed C-H in CCC(C)C(=O)N=[N+]=[N-] 425.4, C-H in C1CC1 454.7; ΔH 848.6 - 880.1 = -31.5 kJ/mol